Computed conformers (gas phase, atoms numbered as in the SMILES, hydrogens last, from a machine-learned potential, ±0.4 kJ/mol)

**CS(=O)(=O)C/N=C\CBr**

conformer,shape,ΔE (kJ/mol)
1,C1-S2-C5-N6 57°; S2-C5-N6-C7 88°; N6-C7-C8-Br9 107°,0.00
2,C1-S2-C5-N6 -57°; S2-C5-N6-C7 -93°; N6-C7-C8-Br9 -89°,0.13
3,C1-S2-C5-N6 -55°; S2-C5-N6-C7 -89°; N6-C7-C8-Br9 140°,6.62
4,C1-S2-C5-N6 -55°; S2-C5-N6-C7 -89°; N6-C7-C8-Br9 136°,6.65
5,C1-S2-C5-N6 178°; S2-C5-N6-C7 87°; N6-C7-C8-Br9 110°,14.07

**CS(=O)(=O)C/N=C/CC(F)(F)F**

conformer,shape,ΔE (kJ/mol)
1,C1-S2-C5-N6 61°; S2-C5-N6-C7 100°; N6-C7-C8-C9 -128°; C7-C8-C9-F10 -179°,0.00
2,C1-S2-C5-N6 55°; S2-C5-N6-C7 86°; N6-C7-C8-C9 110°; C7-C8-C9-F10 -62°,2.66
3,C1-S2-C5-N6 -56°; S2-C5-N6-C7 -95°; N6-C7-C8-C9 -119°; C7-C8-C9-F10 -58°,2.69